**Calculated conformers (gas phase, atoms numbered as in the SMILES, hydrogens last, from a machine-learned potential, ±0.1 kcal/mol)**

CN(c1cnccn1)[C@@H]1CCCC[C@@]1(CC1CCCC1)[N+](=O)[O-]:

conformer,shape,energy above the lowest (kcal/mol)
1,C1-N2-C3-C4 15°; C1-N2-C9-C10 72°; C13-C14-C15-C16 161°; C14-C15-C16-C17 -168°; C13-C14-N21-O22 131°; N2 on C9 axial; C15 on C14 equatorial; N21 on C14 axial,0.00
2,C1-N2-C3-C4 175°; C1-N2-C9-C10 47°; C13-C14-C15-C16 62°; C14-C15-C16-C17 -163°; C13-C14-N21-O22 171°; N2 on C9 axial; C15 on C14 equatorial; N21 on C14 axial,0.01
3,C1-N2-C3-C4 5°; C1-N2-C9-C10 56°; C13-C14-C15-C16 172°; C14-C15-C16-C17 -99°; C13-C14-N21-O22 139°,0.25
4,C1-N2-C3-C4 5°; C1-N2-C9-C10 66°; C13-C14-C15-C16 57°; C14-C15-C16-C17 -168°; C13-C14-N21-O22 176°; N2 on C9 axial; C15 on C14 equatorial; N21 on C14 axial,0.47
5,C1-N2-C3-C4 -179°; C1-N2-C9-C10 63°; C13-C14-C15-C16 56°; C14-C15-C16-C17 -169°; C13-C14-N21-O22 170°; N2 on C9 axial; C15 on C14 equatorial; N21 on C14 axial,0.81

CN(c1cnccn1)c1ccc2scnc2n1:

conformer,shape,energy above the lowest (kcal/mol)
1,C1-N2-C3-C4 141°; C1-N2-C9-C10 158°,0.00
2,C1-N2-C3-C4 -157°; C1-N2-C9-C10 -144°,0.12
3,C1-N2-C3-C4 12°; C1-N2-C9-C10 -149°,0.52
4,C1-N2-C3-C4 149°; C1-N2-C9-C10 -11°,0.61

CN(c1cnccn1)c1nnc(/N=N/[C@@H]2CC[C@@H]3CSN[C@@H]32)[nH]1:

conformer,shape,energy above the lowest (kcal/mol)
1,C1-N2-C3-C4 1°; C1-N2-C9-N10 0°; N11-C12-N13-N14 -179°; N13-N14-C15-C16 -131°; hydrogen bond N23-H···N8 2.04 Å,0.00
2,C1-N2-C3-C4 1°; C1-N2-C9-N10 0°; N11-C12-N13-N14 178°; N13-N14-C15-C16 -10°; hydrogen bond N23-H···N8 2.04 Å,0.53
3,C1-N2-C3-C4 1°; C1-N2-C9-N10 -1°; N11-C12-N13-N14 178°; N13-N14-C15-C16 -114°; hydrogen bond N23-H···N8 2.03 Å,1.77
4,C1-N2-C3-C4 1°; C1-N2-C9-N10 -1°; N11-C12-N13-N14 11°; N13-N14-C15-C16 -114°; hydrogen bond N23-H···N8 2.02 Å,6.00